# Bond dissociation enthalpies, calculated (gas phase, 298.15 K, from a machine-learned potential, ±0.02 eV)

## FC(F)CC=S

| bond | radicals formed | bond dissociation enthalpy (eV) |
| --- | --- | --- |
| C-C | F[CH]F + [CH2]C=S | 3.200 |
| C-H | FC(F)[CH]C=S + [H] | 3.571 |
| C-C | [CH2]C(F)F + [CH]=S | 3.685 |
| C-H | FC(F)C[C]=S + [H] | 3.943 |
| C-H | F[C](F)CC=S + [H] | 4.381 |
| C-F | [F] + F[CH]CC=S | 5.191 |

## COCOCC(C)C

| bond | radicals formed | bond dissociation enthalpy (eV) |
| --- | --- | --- |
| C-O | [CH3] + CC(C)COC[O] | 3.615 |
| C-O | COC[O] + [CH2]C(C)C | 3.730 |
| C-C | [CH2]OCOC + C[CH]C | 3.743 |
| C-O | [CH2]OC + CC(C)C[O] | 3.848 |
| C-O | C[O] + [CH2]OCC(C)C | 3.852 |
| C-C | C[CH]COCOC + [CH3] | 3.889 |
| C-H | COCO[CH]C(C)C + [H] | 4.173 |
| C-H | [CH2]OCOCC(C)C + [H] | 4.206 |
| C-H | CO[CH]OCC(C)C + [H] | 4.214 |
| C-H | COCOC[C](C)C + [H] | 4.246 |
| C-H | [CH2]C(C)COCOC + [H] | 4.416 |

## CC(O)C(=O)O

| bond | radicals formed | bond dissociation enthalpy (eV) |
| --- | --- | --- |
| C-C | [CH3] + O=C(O)[CH]O | 3.290 |
| C-H | C[C](O)C(=O)O + [H] | 3.538 |
| C-O | C[CH]C(=O)O + [OH] | 3.859 |
| C-C | C[CH]O + O=[C]O | 3.866 |
| C-H | [CH2]C(O)C(=O)O + [H] | 4.463 |
| O-H | CC([O])C(=O)O + [H] | 4.719 |
| C-O | CC(O)[C]=O + [OH] | 4.778 |
| O-H | CC(O)C([O])=O + [H] | 4.841 |

## COCC=CC(C)C

| bond | radicals formed | bond dissociation enthalpy (eV) |
| --- | --- | --- |
| C-O | C[O] + [CH2]C=CC(C)C | 3.064 |
| C-C | C[CH]C=CCOC + [CH3] | 3.234 |
| C-H | CO[CH]C=CC(C)C + [H] | 3.521 |
| C-H | COCC=C[C](C)C + [H] | 3.603 |
| C-O | [CH3] + CC(C)C=CC[O] | 3.631 |
| C-H | [CH2]OCC=CC(C)C + [H] | 4.179 |
| C-C | [CH2]OC + [CH]=CC(C)C | 4.215 |
| C-C | [CH]=CCOC + C[CH]C | 4.320 |
| C-H | [CH2]C(C)C=CCOC + [H] | 4.420 |
| C-H | COCC=[C]C(C)C + [H] | 4.702 |
| C-H | COC[C]=CC(C)C + [H] | 4.748 |

## C#Cc1cc(C=C)no1

| bond | radicals formed | bond dissociation enthalpy (eV) |
| --- | --- | --- |
| C-H | C#Cc1cc([C]=C)no1 + [H] | 4.700 |
| C-H | [CH]=Cc1cc(C#C)on1 + [H] | 4.842 |
| C-H | C#Cc1[c]c(C=C)no1 + [H] | 5.270 |
| C-C | C#Cc1c[c]no1 + [CH]=C | 5.288 |
| C-H | [C]#Cc1cc(C=C)no1 + [H] | 5.698 |
| C-C | [C]#C + C=Cc1c[c]on1 | 6.249 |

## C=CC1CC1N(C)C

| bond | radicals formed | bond dissociation enthalpy (eV) |
| --- | --- | --- |
| C-N | C=CC1CC1[N]C + [CH3] | 3.299 |
| C-N | C=CC1[CH]C1 + C[N]C | 3.899 |
| C-H | [CH2]N(C)C1CC1C=C + [H] | 4.077 |
| C-H | C=C[C]1CC1N(C)C + [H] | 4.204 |
| C-H | C=CC1C[C]1N(C)C + [H] | 4.257 |
| C-H | C=[C]C1CC1N(C)C + [H] | 4.650 |
| C-H | C=CC1[CH]C1N(C)C + [H] | 4.731 |
| C-C | [CH]=C + CN(C)C1[CH]C1 | 4.830 |
| C-H | [CH]=CC1CC1N(C)C + [H] | 4.860 |

## CC(C)CCCCBr

| bond | radicals formed | bond dissociation enthalpy (eV) |
| --- | --- | --- |
| C-Br | [CH2]CCCC(C)C + [Br] | 3.099 |
| C-C | [CH2]CC(C)C + [CH2]CBr | 3.777 |
| C-C | C[CH]C + [CH2]CCCBr | 3.778 |
| C-C | [CH3] + C[CH]CCCCBr | 3.820 |
| C-C | [CH2]C(C)C + [CH2]CCBr | 3.863 |
| C-C | [CH2]CCC(C)C + [CH2]Br | 3.900 |
| C-H | CC(C)CC[CH]CBr + [H] | 4.155 |
| C-H | C[C](C)CCCCBr + [H] | 4.197 |
| C-H | CC(C)CCC[CH]Br + [H] | 4.278 |
| C-H | CC(C)[CH]CCCBr + [H] | 4.294 |
| C-H | CC(C)C[CH]CCBr + [H] | 4.298 |
| C-H | [CH2]C(C)CCCCBr + [H] | 4.414 |

## CSCOCO

| bond | radicals formed | bond dissociation enthalpy (eV) |
| --- | --- | --- |
| C-S | C[S] + [CH2]OCO | 3.120 |
| C-S | [CH3] + OCOC[S] | 3.215 |
| C-O | [CH2]SC + [O]CO | 3.396 |
| C-O | CSC[O] + [CH2]O | 3.835 |
| C-H | CS[CH]OCO + [H] | 4.076 |
| C-H | [CH2]SCOCO + [H] | 4.108 |
| C-H | CSCO[CH]O + [H] | 4.182 |
| C-O | [CH2]OCSC + [OH] | 4.265 |
| O-H | CSCOC[O] + [H] | 4.540 |